## Calculated heats of reaction (gas phase, 298.15 K, from a machine-learned potential, ±4 kJ/mol)

| reaction | type | ΔH (kJ/mol) |
| --- | --- | --- |
| N#Cc1ccc(C(Cl)c2ccccc2)cc1 + water (O) = N#Cc1ccc(C(O)c2ccccc2)cc1 + hydrogen chloride (Cl) | exchange of chlorine for hydroxyl | 12.6 |
| N#Cc1ccc(C(Cl)c2ccccc2)cc1 + chlorine (ClCl) = N#Cc1ccc(C(Cl)c2ccccc2)cc1Cl + hydrogen chloride (Cl) | chlorination of the aromatic ring | -113.7 |
| N#Cc1ccc(C(Cl)c2ccccc2)cc1 + water (O) = NC(=O)c1ccc(C(Cl)c2ccccc2)cc1 | addition of water to the C≡N bond | -74.0 |
| N#Cc1ccc(C(Cl)c2ccccc2)cc1 + nitric acid (O[N+](=O)[O-]) = N#Cc1ccc(C(Cl)c2ccccc2)cc1[N+](=O)[O-] + water (O) | nitration of the aromatic ring with nitric acid | -97.7 |
| N#Cc1ccc(C(F)c2ccccc2)cc1 + chlorine (ClCl) = N#Cc1ccc(C(F)c2cccc(Cl)c2)cc1 + hydrogen chloride (Cl) | chlorination of the aromatic ring | -119.3 |
| N#Cc1ccc(C(F)c2ccccc2)cc1 + chlorine (ClCl) = N#Cc1ccc(C(F)c2ccccc2Cl)cc1 + hydrogen chloride (Cl) | chlorination of the aromatic ring | -120.5 |
| N#Cc1ccc(C(F)c2ccccc2)cc1 + methane (C) = toluene (Cc1ccccc1) + N#Cc1ccc(CF)cc1 | exchange of groups with methane | 23.9 |
| N#Cc1ccc(C(F)c2ccccc2)cc1 + nitric acid (O[N+](=O)[O-]) = N#Cc1ccc(C(F)c2ccccc2[N+](=O)[O-])cc1 + water (O) | nitration of the aromatic ring with nitric acid | -115.8 |
| NC(=O)C(OC(F)(F)F)c1ccccc1 + nitric acid (O[N+](=O)[O-]) = NC(=O)C(OC(F)(F)F)c1cccc([N+](=O)[O-])c1 + water (O) | nitration of the aromatic ring with nitric acid | -125.5 |
| NC(=O)C(OC(F)(F)F)c1ccccc1 + chlorine (ClCl) = NC(=O)C(OC(F)(F)F)c1ccc(Cl)cc1 + hydrogen chloride (Cl) | chlorination of the aromatic ring | -121.9 |
| NC(=O)C(OC(F)(F)F)c1ccccc1 + water (O) = ammonia (N) + O=C(O)C(OC(F)(F)F)c1ccccc1 | hydrolysis of the C(=O)-N bond | 17.7 |
| NC(=O)C(OC(F)(F)F)c1ccccc1 + nitric acid (O[N+](=O)[O-]) = NC(=O)C(OC(F)(F)F)c1ccccc1[N+](=O)[O-] + water (O) | nitration of the aromatic ring with nitric acid | -113.0 |
| NC(=O)C(S)c1ccccc1 + chlorine (ClCl) = NC(=O)C(S)(Cl)c1ccccc1 + hydrogen chloride (Cl) | chlorination of a saturated carbon | -103.9 |
| NC(=O)C(S)c1ccccc1 + methane (C) = CC(S)c1ccccc1 + formamide (NC=O) | exchange of groups with methane | 30.4 |
| NC(=O)C(S)c1ccccc1 + chlorine (ClCl) = NC(=O)C(S)c1ccccc1Cl + hydrogen chloride (Cl) | chlorination of the aromatic ring | -123.5 |
| NC(=O)C(S)c1ccccc1 + water (O) = ammonia (N) + O=C(O)C(S)c1ccccc1 | hydrolysis of the C(=O)-N bond | 12.7 |